Geometry (calculated, isolated molecules, Å, at the energy minimum):

26
C7H15BO3
C -0.5808 -0.3692 2.0469
O -1.5971 -2.7971 -1.0326
C 0.8534 0.0517 0.2773
H 0.6874 1.7973 -2.6930
C 1.1613 1.4029 -1.7950
H -0.6797 1.1426 -0.7233
C 0.4726 0.5679 2.6071
H -0.8090 -3.2456 -1.3350
H -0.6807 -0.3070 -2.7802
H 0.0626 1.3238 3.2739
H 0.5179 2.0547 1.0330
H -0.8653 -1.1770 2.7168
O -2.5506 -0.7052 -0.6354
H -3.2302 -1.2822 -0.2812
C -0.3112 -0.6614 -1.8120
O 0.0467 -0.9533 0.9114
H 1.7956 -0.4395 0.0167
H 0.5323 -1.3252 -2.0315
H -1.4794 0.1766 1.7408
H 2.0268 0.8138 -2.1052
C 1.0661 1.1583 1.3260
H 1.2218 -0.0074 3.1498
H 1.5232 2.2475 -1.2073
C 0.1880 0.5379 -1.0053
H 2.1143 1.4277 1.4334
B -1.4860 -1.4326 -1.0962
SMILES: C[C@@H](CB(O)O)[C@H]1CCCO1